Relaxed molecules, calculated positions (Å). Atoms in no particular order

29
C13H12F3N
N 3.18 0.60 0.63
C -3.63 -0.98 -1.44
H 2.59 0.01 -1.27
C 0.90 0.15 0.10
H -1.81 -1.09 -2.55
H 4.73 0.42 -0.83
F -6.36 0.14 -0.79
F -6.10 -0.64 1.20
H 0.32 -0.45 -1.81
C -3.43 -0.17 0.82
C 2.31 0.25 -0.24
C -0.02 -0.22 -0.80
F -6.13 -1.98 -0.49
H 6.12 2.21 0.23
H 6.45 -0.21 0.89
H 4.87 2.38 1.55
H 0.65 0.39 1.12
C -2.06 -0.02 0.65
C -4.22 -0.65 -0.22
H 5.19 -0.01 2.19
C -5.70 -0.78 -0.07
H -1.47 0.36 1.46
H -4.25 -1.36 -2.24
H -3.89 0.09 1.77
C -2.27 -0.83 -1.61
C 5.37 1.74 0.85
C 4.53 0.67 0.21
C 5.57 0.31 1.24
C -1.46 -0.35 -0.57

Bonds of each atom but hydrogen, with their lengths:
N1: C11 1.28, C27 1.42
C2: C19 1.39, H23 1.08, C25 1.38
C4: C11 1.45, C12 1.34, H17 1.08
F7: C21 1.34
F8: C21 1.34
C10: C18 1.39, C19 1.39, H24 1.09
C11: N1 1.28, H3 1.09, C4 1.45
C12: C4 1.34, H9 1.09, C29 1.46
F13: C21 1.34
C18: C10 1.39, H22 1.07, C29 1.40
C19: C2 1.39, C10 1.39, C21 1.49
C21: F7 1.34, F8 1.34, F13 1.34, C19 1.49
C25: C2 1.38, H5 1.08, C29 1.40
C26: H14 1.08, H16 1.07, C27 1.50, C28 1.50
C27: N1 1.42, H6 1.09, C26 1.50, C28 1.51
C28: H15 1.08, H20 1.07, C26 1.50, C27 1.51
C29: C12 1.46, C18 1.40, C25 1.40

Double bonds: N1=C11, C4=C12
Aromatic bonds: C2:C19, C2:C25, C10:C18, C10:C19, C18:C29, C25:C29

SMILES: FC(F)(F)c1ccc(/C=C/C=N/C2CC2)cc1

Atoms in the order of the SMILES: F13, C21, F7, F8, C19, C2, C25, C29, C12, C4, C11, N1, C27, C26, C28, C18, C10

---

30
C14H13NO2
H 4.00 2.10 -2.53
C -3.71 0.84 2.26
H 1.65 1.59 -2.33
C -4.24 -0.04 1.31
C -2.00 -0.78 0.75
C -1.17 -1.65 -0.08
C 4.15 1.06 -2.84
H -1.69 -2.35 -0.72
C 3.86 0.13 -1.70
C 0.17 -1.68 -0.19
H -1.93 1.58 3.20
C 2.50 0.11 -1.09
C -4.59 1.67 3.03
H -5.31 -0.09 1.17
O 4.71 -0.62 -1.26
N -5.30 2.35 3.66
H 0.53 0.87 -1.05
H 0.65 -2.37 -0.88
H -0.42 0.16 1.87
C -1.48 0.11 1.71
C 1.51 0.90 -1.51
O 1.01 -0.91 0.54
H -3.80 -1.52 -0.16
H 2.97 -0.58 0.88
C -3.39 -0.84 0.57
C 2.34 -0.87 0.04
C -2.33 0.91 2.46
H 5.18 0.92 -3.16
H 2.66 -1.87 -0.27
H 3.48 0.87 -3.68

Bonds of each atom but hydrogen, with their lengths:
C2: C4 1.40, C13 1.43, C27 1.40
C4: C2 1.40, H14 1.08, C25 1.38
C5: C6 1.46, C20 1.41, C25 1.40
C6: C5 1.46, H8 1.08, C10 1.34
C7: H1 1.10, C9 1.50, H28 1.09, H30 1.09
C9: C7 1.50, C12 1.49, O15 1.22
C10: C6 1.34, H18 1.09, O22 1.35
C12: C9 1.49, C21 1.33, C26 1.50
C13: C2 1.43, N16 1.17
O15: C9 1.22
N16: C13 1.17
C20: C5 1.41, H19 1.07, C27 1.39
C21: H3 1.08, C12 1.33, H17 1.08
O22: C10 1.35, C26 1.42
C25: C4 1.38, C5 1.40, H23 1.08
C26: C12 1.50, O22 1.42, H24 1.09, H29 1.09
C27: C2 1.40, H11 1.08, C20 1.39

Double bonds: C6=C10, C9=O15, C12=C21
Triple bond: C13#N16
Aromatic bonds: C2:C4, C2:C27, C4:C25, C5:C20, C5:C25, C20:C27

SMILES: C=C(CO/C=C\c1ccc(C#N)cc1)C(C)=O

Atoms in the order of the SMILES: C21, C12, C26, O22, C10, C6, C5, C20, C27, C2, C13, N16, C4, C25, C9, C7, O15